Bonds broken and formed, computed (gas phase, 298.15 K, bond dissociation enthalpies in kJ/mol, from a machine-learned potential, ±2 kJ/mol):

C=Cc1nscc1C + OO (hydrogen peroxide) -> Cc1csnc1O + C=CO (vinyl alcohol): ΔH -248.5 kJ/mol
  broken: C-C in C=Cc1nscc1C 481.3, O-O in OO (hydrogen peroxide) 209.5
  formed: C-O in Cc1csnc1O 480.5, C-O in C=CO (vinyl alcohol) 458.8

N=C(CC(F)F)C(F)F + F (hydrogen fluoride) -> FCC(F)F + N=CC(F)F: ΔH 83.2 kJ/mol
  broken: C-C in N=C(CC(F)F)C(F)F 386.9, F-H in F (hydrogen fluoride) 570.3
  formed: C-F in FCC(F)F 465.7, C-H in N=CC(F)F 408.3